**Conformers (computed, gas phase, atoms numbered as in the SMILES, hydrogens last, ±0.4 kJ/mol)**

C=C/C=C(\C(=O)CC(C)=O)c1ccccc1:

conformer,shape,ΔE (kJ/mol)
1,C1-C2-C3-C4 -179°; C3-C4-C5-O6 30°; C4-C5-C7-C8 47°; C5-C7-C8-C9 -143°; C3-C4-C11-C12 -128°,0.00
2,C1-C2-C3-C4 -179°; C3-C4-C5-O6 -39°; C4-C5-C7-C8 131°; C5-C7-C8-C9 78°; C3-C4-C11-C12 143°,2.19
3,C1-C2-C3-C4 179°; C3-C4-C5-O6 40°; C4-C5-C7-C8 180°; C5-C7-C8-C9 -75°; C3-C4-C11-C12 -134°,5.05
4,C1-C2-C3-C4 179°; C3-C4-C5-O6 -30°; C4-C5-C7-C8 103°; C5-C7-C8-C9 -173°; C3-C4-C11-C12 -51°,5.51

C=CCC(=C=O)c1ccc(C#N)cc1:

conformer,shape,ΔE (kJ/mol)
1,C1-C2-C3-C4 -6°; C2-C3-C4-C5 105°; C3-C4-C7-C8 4°,0.00
2,C1-C2-C3-C4 128°; C2-C3-C4-C5 109°; C3-C4-C7-C8 -2°,1.79
3,C1-C2-C3-C4 -126°; C2-C3-C4-C5 104°; C3-C4-C7-C8 -5°,3.92

CC(=O)C[C@@H](C=O)OC(C)=O:

conformer,shape,ΔE (kJ/mol)
1,C1-C2-C4-C5 -167°; C2-C4-C5-C6 -57°; C4-C5-C6-O7 -58°; C4-C5-O8-C9 168°; C5-O8-C9-C10 180°,0.00
2,C1-C2-C4-C5 168°; C2-C4-C5-C6 167°; C4-C5-C6-O7 -47°; C4-C5-O8-C9 161°; C5-O8-C9-C10 -175°,2.31
3,C1-C2-C4-C5 -154°; C2-C4-C5-C6 70°; C4-C5-C6-O7 -11°; C4-C5-O8-C9 83°; C5-O8-C9-C10 179°,3.97
4,C1-C2-C4-C5 -86°; C2-C4-C5-C6 179°; C4-C5-C6-O7 -32°; C4-C5-O8-C9 93°; C5-O8-C9-C10 -172°,4.99
5,C1-C2-C4-C5 179°; C2-C4-C5-C6 69°; C4-C5-C6-O7 100°; C4-C5-O8-C9 172°; C5-O8-C9-C10 175°,5.92

COC(=O)[C@@](F)(S)Nc1coc(OCc2ccncc2)n1:

conformer,shape,ΔE (kJ/mol)
1,C1-O2-C3-O4 3°; O2-C3-C5-F6 171°; C3-C5-S7-H25 66°; C3-C5-N8-C9 58°; C5-N8-C9-C10 159°,0.00
2,C1-O2-C3-O4 1°; O2-C3-C5-F6 150°; C3-C5-S7-H25 -39°; C3-C5-N8-C9 53°; C5-N8-C9-C10 40°,0.15
3,C1-O2-C3-O4 -1°; O2-C3-C5-F6 -1°; C3-C5-S7-H25 -176°; C3-C5-N8-C9 51°; C5-N8-C9-C10 63°,3.46
4,C1-O2-C3-O4 4°; O2-C3-C5-F6 -170°; C3-C5-S7-H25 62°; C3-C5-N8-C9 55°; C5-N8-C9-C10 100°,3.80
5,C1-O2-C3-O4 -2°; O2-C3-C5-F6 167°; C3-C5-S7-H25 -75°; C3-C5-N8-C9 63°; C5-N8-C9-C10 146°,6.99